Relaxed molecules, calculated positions (Å). Atoms in the order of the SMILES, hydrogens last

O=C(CCCl)O/N=C/c1ccncc1

atom	x (Å)	y (Å)	z (Å)
O1	-1.424	0.866	2.185
C2	-0.270	1.148	2.078
C3	0.540	1.965	3.050
C4	-0.317	2.391	4.223
Cl5	0.660	3.352	5.365
O6	0.540	0.776	1.037
N7	-0.146	0.009	0.075
C8	0.666	-0.311	-0.856
C9	0.189	-1.116	-1.983
C10	1.068	-1.458	-3.005
C11	0.595	-2.223	-4.068
N12	-0.662	-2.651	-4.167
C13	-1.497	-2.315	-3.177
C14	-1.131	-1.560	-2.075
H15	1.390	1.373	3.386
H16	0.945	2.832	2.530
H17	-1.148	3.011	3.905
H18	-0.703	1.537	4.765
H19	1.707	0.002	-0.832
H20	2.101	-1.140	-2.980
H21	1.260	-2.501	-4.875
H22	-2.514	-2.672	-3.275
H23	-1.846	-1.315	-1.303

Bonds of each atom but hydrogen, with their lengths:
O1: C2 1.193
C2: O1 1.193, C3 1.506, O6 1.370
C3: C2 1.506, C4 1.514, H15 1.089, H16 1.089
C4: C3 1.514, Cl5 1.784, H17 1.084, H18 1.083
Cl5: C4 1.784
O6: C2 1.370, N7 1.409
N7: O6 1.409, C8 1.276
C8: N7 1.276, C9 1.465, H19 1.087
C9: C8 1.465, C10 1.391, C14 1.396
C10: C9 1.391, C11 1.392, H20 1.081
C11: C10 1.392, N12 1.332, H21 1.082
N12: C11 1.332, C13 1.338
C13: N12 1.338, C14 1.385, H22 1.082
C14: C9 1.396, C13 1.385, H23 1.080

COCC(=S)OCc1ccccc1

atom	x (Å)	y (Å)	z (Å)
C1	0.753	-1.918	2.041
O2	2.013	-1.281	2.115
C3	1.893	0.056	2.513
C4	1.230	0.946	1.474
S5	0.175	2.125	1.860
O6	1.679	0.641	0.265
C7	1.124	1.328	-0.877
C8	-0.176	0.705	-1.294
C9	-1.337	1.469	-1.379
C10	-2.532	0.884	-1.784
C11	-2.576	-0.471	-2.091
C12	-1.420	-1.240	-2.000
C13	-0.224	-0.653	-1.608
H14	0.112	-1.454	1.286
H15	0.243	-1.885	3.008
H16	0.936	-2.953	1.766
H17	1.329	0.154	3.443
H18	2.905	0.431	2.671
H19	1.886	1.202	-1.641
H20	1.001	2.382	-0.640
H21	-1.304	2.516	-1.114
H22	-3.429	1.483	-1.847
H23	-3.507	-0.926	-2.396
H24	-1.450	-2.294	-2.237
H25	0.678	-1.248	-1.537

Bonds of each atom but hydrogen, with their lengths:
C1: O2 1.414, H14 1.094, H15 1.094, H16 1.086
O2: C1 1.414, C3 1.400
C3: O2 1.400, C4 1.520, H17 1.092, H18 1.091
C4: C3 1.520, S5 1.629, O6 1.325
S5: C4 1.629
O6: C4 1.325, C7 1.444
C7: O6 1.444, C8 1.501, H19 1.086, H20 1.087
C8: C7 1.501, C9 1.392, C13 1.395
C9: C8 1.392, C10 1.391, H21 1.081
C10: C9 1.391, C11 1.390, H22 1.080
C11: C10 1.390, C12 1.391, H23 1.080
C12: C11 1.391, C13 1.389, H24 1.081
C13: C8 1.395, C12 1.389, H25 1.083

N#CC[C@@H]1O[C@H]1C1CC1

atom	x (Å)	y (Å)	z (Å)
N1	-3.909	1.366	0.030
C2	-2.991	1.196	-0.651
C3	-1.805	0.975	-1.478
C4	-0.583	0.758	-0.621
O5	0.518	0.160	-1.299
C6	-0.136	-0.585	-0.261
C7	0.665	-0.854	0.963
C8	2.066	-1.375	0.811
C9	1.830	0.028	1.297
H10	-1.964	0.103	-2.112
H11	-1.662	1.838	-2.128
H12	-0.314	1.576	0.039
H13	-0.721	-1.420	-0.636
H14	0.086	-1.242	1.789
H15	2.439	-1.482	-0.197
H16	2.411	-2.114	1.517
H17	2.059	0.824	0.604
H18	2.010	0.245	2.338

Bonds of each atom but hydrogen, with their lengths:
N1: C2 1.156
C2: N1 1.156, C3 1.463
C3: C2 1.463, C4 1.508, H10 1.090, H11 1.090
C4: C3 1.508, O5 1.425, C6 1.460, H12 1.085
O5: C4 1.425, C6 1.435
C6: C4 1.460, O5 1.435, C7 1.487, H13 1.086
C7: C6 1.487, C8 1.502, C9 1.499, H14 1.081
C8: C7 1.502, C9 1.503, H15 1.080, H16 1.079
C9: C7 1.499, C8 1.503, H17 1.080, H18 1.079

[SiH3]c1ccc[nH]1

atom	x (Å)	y (Å)	z (Å)
Si1	0.735	-0.922	1.806
C2	0.047	-0.097	0.306
C3	-1.040	0.745	0.139
C4	-1.130	1.094	-1.230
C5	-0.095	0.459	-1.876
N6	0.603	-0.253	-0.947
H7	1.156	0.059	2.825
H8	-0.242	-1.839	2.423
H9	1.917	-1.700	1.371
H10	-1.698	1.072	0.927
H11	-1.861	1.733	-1.692
H12	0.195	0.459	-2.912
H13	1.414	-0.810	-1.141

Bonds of each atom but hydrogen, with their lengths:
Si1: C2 1.845, H7 1.476, H8 1.475, H9 1.480
C2: Si1 1.845, C3 1.385, N6 1.380
C3: C2 1.385, C4 1.416, H10 1.077
C4: C3 1.416, C5 1.375, H11 1.075
C5: C4 1.375, N6 1.363, H12 1.076
N6: C2 1.380, C5 1.363, H13 1.003

C[Si](C)(C)c1ccc([Si](C)(C)C)s1

atom	x (Å)	y (Å)	z (Å)
C1	-0.927	-1.499	-3.516
Si2	-1.826	-1.595	-1.884
C3	-2.258	-3.363	-1.474
C4	-3.364	-0.542	-1.955
C5	-0.712	-0.959	-0.531
C6	-0.256	-1.619	0.588
C7	0.581	-0.829	1.417
C8	0.779	0.450	0.947
Si9	1.797	1.819	1.699
C10	0.691	3.279	2.052
C11	2.547	1.165	3.277
C12	3.132	2.325	0.497
S13	-0.087	0.644	-0.527
H14	-0.033	-2.121	-3.510
H15	-0.620	-0.474	-3.729
H16	-1.568	-1.833	-4.334
H17	-2.776	-3.433	-0.517
H18	-1.364	-3.986	-1.424
H19	-2.914	-3.782	-2.240
H20	-3.111	0.506	-2.128
H21	-3.919	-0.599	-1.018
H22	-4.024	-0.864	-2.762
H23	-0.518	-2.645	0.808
H24	1.025	-1.190	2.334
H25	1.261	4.113	2.466
H26	-0.090	3.015	2.765
H27	0.204	3.627	1.139
H28	1.776	0.858	3.985
H29	3.191	0.307	3.084
H30	3.152	1.935	3.758
H31	3.725	3.149	0.896
H32	2.699	2.651	-0.449
H33	3.805	1.493	0.286

Bonds of each atom but hydrogen, with their lengths:
C1: Si2 1.866, H14 1.089, H15 1.091, H16 1.092
Si2: C1 1.866, C3 1.866, C4 1.865, C5 1.864
C3: Si2 1.866, H17 1.090, H18 1.091, H19 1.092
C4: Si2 1.865, H20 1.092, H21 1.091, H22 1.091
C5: Si2 1.864, C6 1.377, S13 1.721
C6: C5 1.377, C7 1.418, H23 1.082
C7: C6 1.418, C8 1.377, H24 1.081
C8: C7 1.377, Si9 1.864, S13 1.721
Si9: C8 1.864, C10 1.865, C11 1.866, C12 1.866
C10: Si9 1.865, H25 1.092, H26 1.090, H27 1.092
C11: Si9 1.866, H28 1.091, H29 1.090, H30 1.091
C12: Si9 1.866, H31 1.091, H32 1.090, H33 1.091
S13: C5 1.721, C8 1.721

CC(=O)C/C=C(/C)C(C)(C)C

atom	x (Å)	y (Å)	z (Å)
C1	-2.743	-1.151	1.930
C2	-1.281	-1.512	1.975
O3	-0.909	-2.663	2.035
C4	-0.282	-0.366	1.951
C5	-0.608	0.705	0.948
C6	-0.089	0.926	-0.271
C7	-0.586	2.134	-1.023
C8	1.015	0.088	-0.929
C9	1.204	0.466	-2.403
C10	2.345	0.355	-0.214
C11	0.685	-1.409	-0.905
H12	-2.981	-0.761	0.940
H13	-3.345	-2.030	2.135
H14	-2.965	-0.360	2.647
H15	-0.316	0.084	2.949
H16	0.706	-0.796	1.828
H17	-1.375	1.400	1.272
H18	0.225	2.839	-1.213
H19	-1.006	1.866	-1.992
H20	-1.352	2.652	-0.449
H21	2.003	-0.145	-2.825
H22	0.302	0.278	-2.985
H23	1.485	1.511	-2.529
H24	2.306	0.074	0.837
H25	3.147	-0.214	-0.687
H26	2.602	1.413	-0.267
H27	-0.275	-1.594	-1.388
H28	1.449	-1.957	-1.459
H29	0.640	-1.831	0.095

Bonds of each atom but hydrogen, with their lengths:
C1: C2 1.507, H12 1.090, H13 1.085, H14 1.090
C2: C1 1.507, O3 1.211, C4 1.520
O3: C2 1.211
C4: C2 1.520, C5 1.503, H15 1.095, H16 1.085
C5: C4 1.503, C6 1.343, H17 1.085
C6: C5 1.343, C7 1.507, C8 1.534
C7: C6 1.507, H18 1.091, H19 1.090, H20 1.088
C8: C6 1.534, C9 1.533, C10 1.533, C11 1.533
C9: C8 1.533, H21 1.091, H22 1.090, H23 1.089
C10: C8 1.533, H24 1.089, H25 1.091, H26 1.090
C11: C8 1.533, H27 1.090, H28 1.091, H29 1.086

C#CC[C@@](N)(C#N)N(C)C

atom	x (Å)	y (Å)	z (Å)
C1	3.262	1.732	0.039
C2	2.400	0.969	-0.317
C3	1.324	0.065	-0.708
C4	0.137	0.135	0.285
N5	0.546	-0.007	1.669
C6	-0.502	1.480	0.134
N7	-1.059	2.477	-0.053
N8	-0.812	-0.929	-0.004
C9	-1.237	-0.975	-1.400
C10	-1.995	-0.865	0.856
H11	4.025	2.409	0.331
H12	1.000	0.316	-1.717
H13	1.674	-0.969	-0.709
H14	1.254	0.683	1.889
H15	0.958	-0.926	1.775
H16	-1.689	-0.031	-1.733
H17	-0.409	-1.226	-2.056
H18	-1.983	-1.760	-1.496
H19	-2.630	-0.002	0.616
H20	-2.573	-1.774	0.703
H21	-1.694	-0.802	1.895

Bonds of each atom but hydrogen, with their lengths:
C1: C2 1.205, H11 1.061
C2: C1 1.205, C3 1.459
C3: C2 1.459, C4 1.549, H12 1.089, H13 1.092
C4: C3 1.549, N5 1.450, C6 1.497, N8 1.455
N5: C4 1.450, H14 1.013, H15 1.013
C6: C4 1.497, N7 1.157
N7: C6 1.157
N8: C4 1.455, C9 1.460, C10 1.464
C9: N8 1.460, H16 1.098, H17 1.086, H18 1.087
C10: N8 1.464, H19 1.098, H20 1.088, H21 1.084

C=C(F)/C=C/C(=O)OC

atom	x (Å)	y (Å)	z (Å)
C1	1.564	-1.566	-2.992
C2	1.077	-1.556	-1.753
F3	1.082	-2.691	-1.031
C4	0.520	-0.411	-1.066
C5	0.041	-0.454	0.183
C6	-0.506	0.772	0.798
O7	-0.566	1.856	0.270
O8	-0.935	0.528	2.045
C9	-1.482	1.668	2.716
H10	1.556	-0.655	-3.568
H11	1.960	-2.470	-3.425
H12	0.499	0.523	-1.611
H13	0.040	-1.361	0.767
H14	-1.769	1.316	3.700
H15	-0.736	2.454	2.790
H16	-2.344	2.045	2.174

Bonds of each atom but hydrogen, with their lengths:
C1: C2 1.331, H10 1.078, H11 1.078
C2: C1 1.331, F3 1.345, C4 1.447
F3: C2 1.345
C4: C2 1.447, C5 1.338, H12 1.082
C5: C4 1.338, C6 1.477, H13 1.079
C6: C5 1.477, O7 1.207, O8 1.341
O7: C6 1.207
O8: C6 1.341, C9 1.431
C9: O8 1.431, H14 1.084, H15 1.086, H16 1.086